Calculated bond strengths (isolated molecules, 298.15 K, ±0.02 eV)

**FC(F)(F)c1cccc(CCS)c1**

| bond | radicals formed | bond dissociation enthalpy (eV) |
| --- | --- | --- |
| C-F | [F] (fluorine atom) + F[C](F)c1cccc(CCS)c1 | 5.172 |
| C-C | F[C](F)F + SCCc1c[c]ccc1 | 4.790 |
| C-C | FC(F)(F)c1c[c]ccc1 + [CH2]CS | 4.476 |
| C-C | [CH2]c1cccc(C(F)(F)F)c1 + [CH2]S | 3.126 |
| C-S | [CH2]Cc1cccc(C(F)(F)F)c1 + [SH] (sulfanyl radical) | 3.280 |
| C-H | FC(F)(F)c1[c]ccc(CCS)c1 + [H] (hydrogen atom) | 4.963 |
| C-H | FC(F)(F)c1c[c]cc(CCS)c1 + [H] (hydrogen atom) | 4.911 |
| C-H | FC(F)(F)c1cc[c]c(CCS)c1 + [H] (hydrogen atom) | 4.897 |
| C-H | FC(F)(F)c1cccc([CH]CS)c1 + [H] (hydrogen atom) | 3.821 |
| C-H | FC(F)(F)c1cccc(C[CH]S)c1 + [H] (hydrogen atom) | 4.078 |
| S-H | FC(F)(F)c1cccc(CC[S])c1 + [H] (hydrogen atom) | 3.803 |
| C-H | FC(F)(F)c1[c]c(CCS)ccc1 + [H] (hydrogen atom) | 4.937 |

**CC(C)CC(=O)NCN(C)C**

| bond | radicals formed | bond dissociation enthalpy (eV) |
| --- | --- | --- |
| C-C | [CH3] (methyl radical) + C[CH]CC(=O)NCN(C)C | 3.875 |
| C-C | C[CH]C (isopropyl radical) + [CH2]C(=O)NCN(C)C | 3.697 |
| C-C | [CH2]C(C)C + CN(C)CN[C]=O | 3.813 |
| C-N | CC(C)C[C]=O + CN(C)C[NH] | 4.220 |
| C-N | CC(C)CC([NH])=O + [CH2]N(C)C | 3.932 |
| C-N | [CH2]NC(=O)CC(C)C + C[N]C | 3.293 |
| C-N | C[N]CNC(=O)CC(C)C + [CH3] (methyl radical) | 3.464 |
| C-H | [CH2]C(C)CC(=O)NCN(C)C + [H] (hydrogen atom) | 4.419 |
| C-H | C[C](C)CC(=O)NCN(C)C + [H] (hydrogen atom) | 4.235 |
| C-H | CC(C)[CH]C(=O)NCN(C)C + [H] (hydrogen atom) | 4.136 |
| N-H | CC(C)CC(=O)[N]CN(C)C + [H] (hydrogen atom) | 4.673 |
| C-H | CC(C)CC(=O)N[CH]N(C)C + [H] (hydrogen atom) | 4.041 |
| C-H | [CH2]N(C)CNC(=O)CC(C)C + [H] (hydrogen atom) | 4.046 |

**Nc1cc2ccc(CO)cc2o1**

| bond | radicals formed | bond dissociation enthalpy (eV) |
| --- | --- | --- |
| C-N | [NH2] (amino radical) + OCc1ccc2c[c]oc2c1 | 4.896 |
| C-C | Nc1cc2cc[c]cc2o1 + [CH2]O | 4.321 |
| C-O | [CH2]c1ccc2cc(N)oc2c1 + [OH] (hydroxyl radical) | 3.486 |
| N-H | [NH]c1cc2ccc(CO)cc2o1 + [H] (hydrogen atom) | 3.460 |
| C-H | Nc1[c]c2ccc(CO)cc2o1 + [H] (hydrogen atom) | 5.244 |
| C-H | Nc1cc2[c]cc(CO)cc2o1 + [H] (hydrogen atom) | 4.912 |
| C-H | Nc1cc2c[c]c(CO)cc2o1 + [H] (hydrogen atom) | 4.926 |
| C-H | Nc1cc2ccc([CH]O)cc2o1 + [H] (hydrogen atom) | 3.594 |
| O-H | Nc1cc2ccc(C[O])cc2o1 + [H] (hydrogen atom) | 4.547 |
| C-H | Nc1cc2ccc(CO)[c]c2o1 + [H] (hydrogen atom) | 4.983 |